Deprotonation enthalpies of CN(C)CC(N)O, calculated (gas phase, 298.15 K, ±0.019 eV)

ion formed: atom; deprotonation enthalpy (eV)
CN(C)CC(N)[O-]: O; 16.102
CN(C)CC([NH-])O: N; 16.675